## Proton affinities, calculated (gas phase, 298.15 K, ±2 kJ/mol)

### O=P(O)(O)OC=Cc1ccco1

ion formed: atom | proton affinity (kJ/mol)
OP(O)(=[OH+])OC=Cc1ccco1: O | 878.8
O=P(O)(O)[OH+]C=Cc1ccco1: O | 776.8
O=P(O)([OH2+])OC=Cc1ccco1: O | 771.5

### CS(=O)(=O)CC(=O)Nc1cccc(C(F)(F)F)c1

CS(=O)(=O)CC(=[OH+])Nc1cccc(C(F)(F)F)c1: O | 860.0

### CC(=O)N1CCC(C)CC1

CC(=[OH+])N1CCC(C)CC1: O | 928.8

### CC(c1ncc2ccccc2n1)C1CCCCSCC1

CC(c1ncc2ccccc2[nH+]1)C1CCCCSCC1: N | 972.7
CC(c1nc2ccccc2c[nH+]1)C1CCCCSCC1: N | 944.9
CC(c1ncc2ccccc2n1)C1CCCC[SH+]CC1: S | 877.5

### CC(CCC1CC1)C(=O)N=[N+]=[N-]

CC(CCC1CC1)C(=[OH+])N=[N+]=[N-]: O | 840.9

### CN(C)C1CC([N+](=O)[O-])OC1=O

C[NH+](C)C1CC([N+](=O)[O-])OC1=O: N | 902.1
CN(C)C1CC([N+](=O)[O-])OC1=[OH+]: O | 813.2

### CSC(C)CC(F)(F)F

C[SH+]C(C)CC(F)(F)F: S | 832.4

### O=C1CC(Cc2ccccc2)C(=O)N1

O=C1CC(Cc2ccccc2)C(=[OH+])N1: O | 857.6
O=C1NC(=[OH+])CC1Cc1ccccc1: O | 842.2

### CC(=O)NC(=O)C=O

CC(=[OH+])NC(=O)C=O: O | 837.9
CC(=O)NC(=[OH+])C=O: O | 825.1

### Cc1ccc2ccc([N+](=O)[O-])cc2n1

Cc1ccc2ccc([N+](=O)[O-])cc2[nH+]1: N | 926.4